# Geometry (computed, isolated molecules, Å, at the energy minimum)

29
C10H17FO
H 3.5543 -2.1862 0.1756
C -3.3146 0.0707 0.2572
H -3.7839 2.1665 -0.3319
C 0.1421 1.5073 -0.6892
F 3.3390 -0.3845 -0.7436
C 1.4615 0.9763 -1.2403
H -3.0313 1.1673 -1.6543
H -3.9971 0.0993 1.0921
C -0.7858 0.3726 -0.2615
H 1.0483 -1.6876 -0.7269
H 1.1955 -2.7105 1.5861
H 2.2735 -1.3907 2.0378
H 2.1380 1.7919 -1.4954
H -0.7270 -1.3854 0.9871
H 1.2862 0.3947 -2.1484
H -1.0404 -0.2138 -1.1537
H -0.3544 2.1338 -1.4309
C 1.9237 -2.0007 1.1946
C -2.0682 0.9039 0.3215
O 2.9769 -2.7792 0.6621
H 0.3398 2.1442 0.1795
C 1.2474 -1.0966 0.1728
H 0.1220 0.0000 1.6493
C -0.0727 -0.5528 0.7224
C 2.1190 0.0803 -0.2188
H -3.2440 -0.8861 -0.2402
H -1.9418 1.5054 1.2144
C -3.1868 1.3069 -0.5941
H 2.3809 0.6530 0.6767

Structure: OC[C@H]1C[C@@H](C2CC2)CC[C@@H]1F